Tautomeric equilibria (calculated, isolated molecules, 298.15 K, ±2 kJ/mol):

tautomer A	tautomer B	ΔH (A to B) (kJ/mol)	ΔG (A to B) (kJ/mol)	B at equilibrium (%)
S=CCOCCCl	SC=COCCCl	-24.2	-23.3	>99
NC(=C(O)NCCO)C(F)(F)F	NC(C(=O)NCCO)C(F)(F)F	-76.7	-75.7	>99
NC(C(O)=NCCO)C(F)(F)F	NC(C(=O)NCCO)C(F)(F)F	-53.5	-53.1	>99
N=C(C(O)NCCO)C(F)(F)F	NC(C(=O)NCCO)C(F)(F)F	-107.5	-107.8	>99
COC(=O)C(CF)C(O)=NCCN	COC(=O)C(CF)C(=O)NCCN	-50.4	-52.6	>99
COC(=O)C(CF)=C(O)NCCN	COC(=O)C(CF)C(=O)NCCN	-27.0	-28.6	>99
COC(O)=C(CF)C(=O)NCCN	COC(=O)C(CF)C(=O)NCCN	-31.2	-32.6	>99